Relaxed molecules, computed positions (Å). Atoms in the order of the SMILES, hydrogens last

C#C/C=C/C(=O)OCc1cccs1

Double bonds: C3=C4, C5=O6
Triple bond: C1#C2
Aromatic bonds: C9:C10, C9:S13, C10:C11, C11:C12, C12:S13

Angles: C1–C2–C3 178°, C2–C3–C4 123°, C3–C4–C5 120°, C4–C5–O6 125°, C4–C5–O7 111°, O6–C5–O7 124°, C5–O7–C8 116°, O7–C8–C9 113°, C8–C9–C10 126°, C8–C9–S13 123°, C10–C9–S13 111°, C9–C10–C11 113°, C10–C11–C12 112°, C11–C12–S13 112°, C9–S13–C12 92°

21
C#C/C=C/C(=O)OCc1cccs1
C 4.01 3.82 1.48
C 3.04 3.11 1.48
C 1.87 2.30 1.51
C 1.82 1.06 1.01
C 0.57 0.29 1.09
O -0.46 0.69 1.59
O 0.71 -0.92 0.55
C -0.46 -1.76 0.59
C -1.39 -1.51 -0.55
C -1.55 -2.30 -1.65
C -2.52 -1.81 -2.55
C -3.08 -0.64 -2.12
S -2.43 -0.14 -0.62
H 4.88 4.44 1.47
H 0.98 2.71 1.97
H 2.68 0.59 0.54
H -0.08 -2.77 0.52
H -0.95 -1.61 1.55
H -0.99 -3.22 -1.79
H -2.79 -2.29 -3.48
H -3.84 -0.05 -2.60

N#CCCO[SiH2]CF

Triple bond: N1#C2

Angles: N1–C2–C3 178°, C2–C3–C4 111°, C3–C4–O5 109°, C4–O5–Si6 124°, O5–Si6–C7 111°, Si6–C7–F8 109°

16
N#CCCO[SiH2]CF
N -0.41 -2.62 0.66
C -1.02 -1.88 0.01
C -1.76 -0.91 -0.79
C -0.97 0.38 -0.96
O -0.75 0.95 0.32
Si 0.72 1.41 0.88
C 1.97 0.01 0.76
F 2.22 -0.26 -0.60
H -1.98 -1.34 -1.77
H -2.71 -0.69 -0.29
H -1.56 1.08 -1.56
H -0.03 0.18 -1.47
H 1.24 2.54 0.09
H 0.52 1.79 2.29
H 1.61 -0.91 1.22
H 2.92 0.28 1.22

CSCCCO[N+](=O)[O-]

Double bond: N7=O8

Angles: C1–S2–C3 100°, S2–C3–C4 115°, C3–C4–C5 114°, C4–C5–O6 105°, C5–O6–N7 113°, O6–N7–O8 118°, O6–N7–O9 113°, O8–N7–O9 130°

18
CSCCCO[N+](=O)[O-]
C 2.79 -0.37 0.75
S 1.77 -0.77 -0.67
C 0.80 0.75 -0.80
C -0.20 0.97 0.32
C -1.25 -0.11 0.42
O -1.97 -0.04 -0.83
N -2.97 -1.02 -0.94
O -3.15 -1.75 0.01
O -3.53 -0.99 -2.00
H 3.35 0.55 0.57
H 2.21 -0.27 1.66
H 3.50 -1.19 0.87
H 1.50 1.59 -0.86
H 0.29 0.69 -1.76
H -0.69 1.94 0.18
H 0.31 1.02 1.29
H -0.81 -1.09 0.53
H -1.94 0.08 1.24

CN(C[N+](=O)[O-])C(=O)Cc1ccc(C#N)cc1

Double bonds: N4=O5, C7=O8
Triple bond: C14#N15
Aromatic bonds: C10:C11, C10:C17, C11:C12, C12:C13, C13:C16, C16:C17

Angles: C1–N2–C3 118°, C1–N2–C7 123°, C3–N2–C7 116°, N2–C3–N4 113°, C3–N4–O5 118°, C3–N4–O6 115°, O5–N4–O6 126°, N2–C7–O8 121°, N2–C7–C9 118°, O8–C7–C9 121°, C7–C9–C10 113°, C9–C10–C11 120°, C9–C10–C17 121°, C11–C10–C17 119°, C10–C11–C12 121°, C11–C12–C13 120°, C12–C13–C14 120°, C12–C13–C16 120°, C14–C13–C16 120°, C13–C14–N15 179°, C13–C16–C17 119°, C10–C17–C16 121°

28
CN(C[N+](=O)[O-])C(=O)Cc1ccc(C#N)cc1
C 0.28 -1.46 1.49
N 1.13 -1.80 0.36
C 0.96 -3.07 -0.23
N -0.23 -3.13 -1.18
O -0.89 -2.12 -1.34
O -0.43 -4.21 -1.70
C 1.77 -0.86 -0.42
O 2.26 -1.16 -1.49
C 1.85 0.56 0.11
C 0.53 1.29 0.02
C -0.30 1.11 -1.09
C -1.51 1.78 -1.18
C -1.90 2.65 -0.16
C -3.15 3.35 -0.25
N -4.16 3.92 -0.31
C -1.08 2.84 0.95
C 0.13 2.15 1.03
H -0.73 -1.18 1.17
H 0.71 -0.64 2.05
H 0.22 -2.32 2.15
H 0.75 -3.83 0.52
H 1.81 -3.34 -0.84
H 2.59 1.06 -0.50
H 2.20 0.57 1.14
H -0.01 0.43 -1.88
H -2.16 1.64 -2.04
H -1.38 3.51 1.74
H 0.76 2.29 1.89